Calculated reaction enthalpies from bond strengths (isolated molecules, 298.15 K, bond dissociation enthalpies in kJ/mol, ±2 kJ/mol)

CSc1nc(C#N)cs1 + hydrogen bromide (Br) -> N#Cc1csc(Br)n1 + methanethiol (CS); broken C-S in CSc1nc(C#N)cs1 371, Br-H in hydrogen bromide (Br) 365; formed C-Br in N#Cc1csc(Br)n1 328, S-H in methanethiol (CS) 360; ΔH 736 - 688 = 48 kJ/mol